Conformers, calculated (gas phase, atoms numbered as in the SMILES, hydrogens last, ±0.004 eV)

**CC(=O)NC[C@](N)(C#N)C(=O)O**

conformer	shape	ΔE (eV)
1	C1-C2-N4-C5 177°; C2-N4-C5-C6 85°; N4-C5-C6-N7 -70°; C5-C6-N7-H19 7°; C5-C6-C10-O11 47°; hydrogen bond N7-H···O3 1.98 Å; hydrogen bond O12-H···N7 1.85 Å	0.000
2	C1-C2-N4-C5 -176°; C2-N4-C5-C6 -85°; N4-C5-C6-N7 74°; C5-C6-N7-H19 -18°; C5-C6-C10-O11 66°; hydrogen bond N7-H···O3 1.97 Å; hydrogen bond O12-H···N7 1.86 Å	0.004
3	C1-C2-N4-C5 170°; C2-N4-C5-C6 -91°; N4-C5-C6-N7 -53°; C5-C6-N7-H19 -114°; C5-C6-C10-O11 -105°; hydrogen bond N7-H···O11 2.18 Å	0.113
4	C1-C2-N4-C5 180°; C2-N4-C5-C6 -127°; N4-C5-C6-N7 -59°; C5-C6-N7-H19 -85°; C5-C6-C10-O11 -127°	0.124
5	C1-C2-N4-C5 -172°; C2-N4-C5-C6 89°; N4-C5-C6-N7 173°; C5-C6-N7-H19 81°; C5-C6-C10-O11 -92°	0.172

**CC(=O)NC[C@](N)(C#N)C(C)=O**

conformer	shape	ΔE (eV)
1	C1-C2-N4-C5 179°; C2-N4-C5-C6 -118°; N4-C5-C6-N7 -58°; C5-C6-N7-H19 -93°; C5-C6-C10-C11 53°	0.000
2	C1-C2-N4-C5 177°; C2-N4-C5-C6 99°; N4-C5-C6-N7 -55°; C5-C6-N7-H19 53°; C5-C6-C10-C11 174°	0.099
3	C1-C2-N4-C5 -175°; C2-N4-C5-C6 -83°; N4-C5-C6-N7 82°; C5-C6-N7-H19 -33°; C5-C6-C10-C11 -164°; hydrogen bond N7-H···O3 2.01 Å	0.110
4	C1-C2-N4-C5 -175°; C2-N4-C5-C6 92°; N4-C5-C6-N7 -53°; C5-C6-N7-H19 86°; C5-C6-C10-C11 87°	0.131
5	C1-C2-N4-C5 179°; C2-N4-C5-C6 -111°; N4-C5-C6-N7 179°; C5-C6-N7-H19 47°; C5-C6-C10-C11 170°	0.173